Conformers (calculated, isolated molecules, atoms numbered as in the SMILES, hydrogens last, ±0.1 kcal/mol)

**CC(=O)N(B(O)O)c1nc(C(=O)N/C=N\O)sc1N(C)CCl**

conformer,shape,energy above the lowest (kcal/mol)
1,C1-C2-N4-B5 179°; C2-N4-B5-O6 -177°; N4-B5-O6-H26 0°; N4-B5-O7-H27 -3°; C2-N4-C8-N9 73°; hydrogen bond O7-H···O3 1.80 Å,0.00
2,C1-C2-N4-B5 170°; C2-N4-B5-O6 6°; N4-B5-O6-H26 -1°; N4-B5-O7-H27 178°; C2-N4-C8-N9 81°; hydrogen bond O6-H···O3 1.79 Å,1.28
3,C1-C2-N4-B5 178°; C2-N4-B5-O6 1°; N4-B5-O6-H26 -1°; N4-B5-O7-H27 -2°; C2-N4-C8-N9 76°; hydrogen bond O6-H···O3 1.80 Å,1.68
4,C1-C2-N4-B5 -1°; C2-N4-B5-O6 -6°; N4-B5-O6-H26 178°; N4-B5-O7-H27 -9°; C2-N4-C8-N9 84°,4.28
5,C1-C2-N4-B5 167°; C2-N4-B5-O6 -169°; N4-B5-O6-H26 18°; N4-B5-O7-H27 -3°; C2-N4-C8-N9 117°; hydrogen bond O6-H···N9 2.25 Å; hydrogen bond O7-H···O3 1.81 Å,6.50

**OC[C@@H](C[C@@H]1CO1)C1CC1**

conformer,shape,energy above the lowest (kcal/mol)
1,H11-O1-C2-C3 79°; O1-C2-C3-C4 -47°; C2-C3-C4-C5 -55°; C3-C4-C5-C6 148°; C2-C3-C8-C9 -28°; hydrogen bond O1-H···O7 2.01 Å,0.00
2,H11-O1-C2-C3 178°; O1-C2-C3-C4 59°; C2-C3-C4-C5 -178°; C3-C4-C5-C6 135°; C2-C3-C8-C9 79°,0.77
3,H11-O1-C2-C3 180°; O1-C2-C3-C4 62°; C2-C3-C4-C5 -171°; C3-C4-C5-C6 -95°; C2-C3-C8-C9 77°,1.36
4,H11-O1-C2-C3 -81°; O1-C2-C3-C4 79°; C2-C3-C4-C5 -62°; C3-C4-C5-C6 150°; C2-C3-C8-C9 -30°; hydrogen bond O1-H···O7 1.96 Å,1.43
5,H11-O1-C2-C3 174°; O1-C2-C3-C4 56°; C2-C3-C4-C5 61°; C3-C4-C5-C6 -97°; C2-C3-C8-C9 155°,1.61

**OC[C@@H](C[C@H]1CO1)C1CC1**

conformer,shape,energy above the lowest (kcal/mol)
1,H11-O1-C2-C3 -79°; O1-C2-C3-C4 51°; C2-C3-C4-C5 53°; C3-C4-C5-C6 -147°; C2-C3-C8-C9 84°; hydrogen bond O1-H···O7 2.07 Å,0.00
2,H11-O1-C2-C3 76°; O1-C2-C3-C4 -74°; C2-C3-C4-C5 66°; C3-C4-C5-C6 -150°; C2-C3-C8-C9 156°; hydrogen bond O1-H···O7 1.94 Å,0.98
3,H11-O1-C2-C3 50°; O1-C2-C3-C4 175°; C2-C3-C4-C5 -72°; C3-C4-C5-C6 -141°; C2-C3-C8-C9 87°,2.50
4,H11-O1-C2-C3 178°; O1-C2-C3-C4 60°; C2-C3-C4-C5 -176°; C3-C4-C5-C6 -155°; C2-C3-C8-C9 149°,2.64
5,H11-O1-C2-C3 -178°; O1-C2-C3-C4 -62°; C2-C3-C4-C5 -173°; C3-C4-C5-C6 87°; C2-C3-C8-C9 78°,3.28